# Bonds broken and formed, computed (gas phase, 298.15 K, bond dissociation enthalpies in kJ/mol, machine-learned potential, ±2 kJ/mol)

CN=C(Cc1ccc(C(F)(F)F)cc1)OC + Br -> CN=C(CBr)OC + FC(F)(F)c1ccccc1; broken C-C in CN=C(Cc1ccc(C(F)(F)F)cc1)OC 402.2, Br-H in Br 364.7; formed C-Br in CN=C(CBr)OC 257.4, C-H in FC(F)(F)c1ccccc1 473.1; ΔH 766.9 - 730.5 = 36.4 kJ/mol

CN=C(Cc1ccco1)OC + [H][H] -> CN=COC + Cc1ccco1; broken C-C in CN=C(Cc1ccco1)OC 323.8, H-H in [H][H] 435.4; formed C-H in CN=COC 428.4, C-H in Cc1ccco1 364.0; ΔH 759.2 - 792.4 = -33.2 kJ/mol

CN=C(Cc1ccncc1)OC + O -> OCc1ccncc1 + CN=COC; broken C-C in CN=C(Cc1ccncc1)OC 342.4, O-H in O 496.4; formed C-O in OCc1ccncc1 342.6, C-H in CN=COC 428.4; ΔH 838.8 - 771.0 = 67.8 kJ/mol